Computed tautomeric equilibria (isolated molecules, 298.15 K, ±0.3 to 0.7 kcal/mol)

tautomer A: tautomer B, ΔH (A to B) (kcal/mol), ΔG (A to B) (kcal/mol), B at equilibrium (%)
CN(C)c1cccc2cc(S)[nH]c12: CN(C)c1cccc2c1NC(=S)C2, -2.4, -2.0, 97
CN(C)c1cccc2cc(S)[nH]c12: CN(C)c1cccc2c1N=C(S)C2, 7.6, 7.5, <1
C=CC(CC(=O)O)S(C)=O: C=CC(C=C(O)O)S(C)=O, 16.3, 16.5, <1
C=Cc1ccnc(O)n1: C=Cc1ccnc(=O)[nH]1, 3.5, 3.0, <1
C=Cc1ccnc(O)n1: C=Cc1cc[nH]c(=O)n1, 3.1, 2.8, <1
NC(=O)c1cccc(C(=O)OCS)c1: N=C(O)c1cccc(C(=O)OCS)c1, 11.7, 12.1, <1
CCc1nc2ccc(C(C)=O)cc2[nH]1: C=C(O)C1C=CC2=NC(CC)=NC2=C1, 46.6, 46.6, <1
CCc1nc2ccc(C(C)=O)cc2[nH]1: C=C(O)c1ccc2c(c1)NC(=CC)N2, 34.1, 33.3, <1
CCc1nc2ccc(C(C)=O)cc2[nH]1: CC=C1Nc2ccc(C(C)=O)cc2N1, 20.0, 18.8, <1
CCc1nc2ccc(C(C)=O)cc2[nH]1: CC=c1nc2c([nH]1)=CC(C(C)=O)C=C2, 40.4, 38.9, <1
Sc1ncon1: S=c1nco[nH]1, 13.5, 13.7, <1
CCC1CCN(C(N)=O)C1: CCC1CCN(C(=N)O)C1, 14.8, 14.7, <1
C#CCCC(=O)N=CB(O)O: C#CCC=C(O)N=CB(O)O, 10.9, 10.7, <1
CC(=O)c1nccc(S)n1: C=C(O)c1nccc(S)n1, 3.8, 4.6, <1
CC(=O)c1nccc(S)n1: C=C(O)c1nccc(=S)[nH]1, 4.8, 5.8, <1
CC(=O)c1nccc(S)n1: CC(=O)c1nccc(=S)[nH]1, -4.4, -4.2, >99
CC(=O)c1nccc(S)n1: C=C(O)c1nc(=S)cc[nH]1, 13.4, 14.1, <1
CS(=O)(=O)C(N)NC(=O)c1ccccc1: CS(=O)(=O)C(N)N=C(O)c1ccccc1, 8.5, 8.8, <1
CCC=C(O)CS(C)=O: CCCC(O)=CS(C)=O, -1.9, -1.7, 95
CCC=C(O)CS(C)=O: CCCC(=O)CS(C)=O, -6.5, -7.0, >99
CC(N)CCC(=O)O: CC(N)CC=C(O)O, 19.5, 19.2, <1